Conformers, calculated (isolated molecules, atoms numbered as in the SMILES, hydrogens last, ±0.4 kJ/mol):

**C[C@@H](CC(C)(C)C)CS(C)(=O)=O**

| conformer | shape | relative energy (kJ/mol) |
| --- | --- | --- |
| 1 | C1-C2-C3-C4 -97°; C2-C3-C4-C5 -67°; C1-C2-C8-S9 159°; C2-C8-S9-C10 -174° | 0.00 |
| 2 | C1-C2-C3-C4 -145°; C2-C3-C4-C5 -57°; C1-C2-C8-S9 79°; C2-C8-S9-C10 71° | 2.81 |
| 3 | C1-C2-C3-C4 -100°; C2-C3-C4-C5 -67°; C1-C2-C8-S9 68°; C2-C8-S9-C10 167° | 3.56 |
| 4 | C1-C2-C3-C4 -154°; C2-C3-C4-C5 -62°; C1-C2-C8-S9 101°; C2-C8-S9-C10 -63° | 3.86 |
| 5 | C1-C2-C3-C4 -137°; C2-C3-C4-C5 66°; C1-C2-C8-S9 67°; C2-C8-S9-C10 -92° | 5.81 |

**CC(=O)CC(=O)C(=O)CC(C)(C)C**

| conformer | shape | relative energy (kJ/mol) |
| --- | --- | --- |
| 1 | C1-C2-C4-C5 146°; C2-C4-C5-O6 128°; C4-C5-C7-O8 -10°; C5-C7-C9-C10 -93°; C7-C9-C10-C11 -178° | 0.00 |
| 2 | C1-C2-C4-C5 171°; C2-C4-C5-O6 119°; C4-C5-C7-O8 -27°; C5-C7-C9-C10 178°; C7-C9-C10-C11 -61° | 3.83 |
| 3 | C1-C2-C4-C5 152°; C2-C4-C5-O6 120°; C4-C5-C7-O8 -9°; C5-C7-C9-C10 102°; C7-C9-C10-C11 -174° | 4.60 |
| 4 | C1-C2-C4-C5 79°; C2-C4-C5-O6 -12°; C4-C5-C7-O8 16°; C5-C7-C9-C10 93°; C7-C9-C10-C11 -174° | 9.24 |

**CC(C)(S)CS(C)(=O)=O**

| conformer | shape | relative energy (kJ/mol) |
| --- | --- | --- |
| 1 | C1-C2-S4-H16 -176°; C1-C2-C5-S6 -167°; C2-C5-S6-C7 -164° | 0.00 |
| 2 | C1-C2-S4-H16 -53°; C1-C2-C5-S6 -59°; C2-C5-S6-C7 -177° | 1.92 |
| 3 | C1-C2-S4-H16 -176°; C1-C2-C5-S6 -173°; C2-C5-S6-C7 87° | 2.67 |
| 4 | C1-C2-S4-H16 168°; C1-C2-C5-S6 61°; C2-C5-S6-C7 83° | 5.08 |
| 5 | C1-C2-S4-H16 61°; C1-C2-C5-S6 -63°; C2-C5-S6-C7 -180° | 5.44 |